## Computed conformers (gas phase, atoms numbered as in the SMILES, hydrogens last, from a machine-learned potential, ±0.1 kcal/mol)

### O=C/C=C/C(=O)Cc1ccc(C(F)(F)F)cc1

conformer: shape | relative energy (kcal/mol)
1: O1-C2-C3-C4 179°; C3-C4-C5-O6 -179°; C4-C5-C7-C8 -78°; C5-C7-C8-C9 -54°; C10-C11-C12-F13 -87° | 0.00
2: O1-C2-C3-C4 -179°; C3-C4-C5-O6 5°; C4-C5-C7-C8 -60°; C5-C7-C8-C9 121°; C10-C11-C12-F13 34° | 0.49
3: O1-C2-C3-C4 -180°; C3-C4-C5-O6 4°; C4-C5-C7-C8 -60°; C5-C7-C8-C9 -59°; C10-C11-C12-F13 29° | 0.49
4: O1-C2-C3-C4 -180°; C3-C4-C5-O6 -179°; C4-C5-C7-C8 180°; C5-C7-C8-C9 -89°; C10-C11-C12-F13 151° | 0.73
5: O1-C2-C3-C4 -1°; C3-C4-C5-O6 6°; C4-C5-C7-C8 -66°; C5-C7-C8-C9 116°; C10-C11-C12-F13 -120° | 1.66

### O=C/C=C\C(=O)Cc1ccc(C(F)(F)F)cc1

1: O1-C2-C3-C4 173°; C3-C4-C5-O6 -23°; C4-C5-C7-C8 72°; C5-C7-C8-C9 -115°; C10-C11-C12-F13 124° | 0.00
2: O1-C2-C3-C4 176°; C3-C4-C5-O6 -20°; C4-C5-C7-C8 71°; C5-C7-C8-C9 -114°; C10-C11-C12-F13 -55° | 0.04
3: O1-C2-C3-C4 180°; C3-C4-C5-O6 1°; C4-C5-C7-C8 -65°; C5-C7-C8-C9 -60°; C10-C11-C12-F13 150° | 0.15
4: O1-C2-C3-C4 179°; C3-C4-C5-O6 2°; C4-C5-C7-C8 -69°; C5-C7-C8-C9 -61°; C10-C11-C12-F13 -61° | 0.15
5: O1-C2-C3-C4 176°; C3-C4-C5-O6 -20°; C4-C5-C7-C8 -175°; C5-C7-C8-C9 -73°; C10-C11-C12-F13 -102° | 0.75